Relaxed molecules, calculated positions (Å). Atoms in the order of the SMILES, hydrogens last

C#CC[C@H]1C=CCC[C@@H]1[S@@](C)=O

Bonds of each atom but hydrogen, with their lengths:
C1: C2 1.206, H13 1.062
C2: C1 1.206, C3 1.462
C3: C2 1.462, C4 1.544, H14 1.088, H15 1.091
C4: C3 1.544, C5 1.504, C9 1.533, H16 1.096
C5: C4 1.504, C6 1.332, H17 1.084
C6: C5 1.332, C7 1.499, H18 1.083
C7: C6 1.499, C8 1.522, H19 1.093, H20 1.091
C8: C7 1.522, C9 1.526, H21 1.090, H22 1.093
C9: C4 1.533, C8 1.526, S10 1.826, H23 1.093
S10: C9 1.826, C11 1.796, O12 1.484
C11: S10 1.796, H24 1.088, H25 1.087, H26 1.090
O12: S10 1.484

Angles: C1–C2–C3 178°, C2–C3–C4 112°, C3–C4–C5 109°, C3–C4–C9 112°, C5–C4–C9 112°, C4–C5–C6 125°, C5–C6–C7 123°, C6–C7–C8 110°, C7–C8–C9 111°, C4–C9–C8 112°, C4–C9–S10 109°, C8–C9–S10 108°, C9–S10–C11 97°, C9–S10–O12 109°, C11–S10–O12 106°

atom x y z
C1 -2.225 0.960 -2.256
C2 -1.413 0.077 -2.128
C3 -0.421 -0.979 -1.936
C4 0.670 -0.582 -0.918
C5 1.427 0.611 -1.434
C6 1.646 1.732 -0.749
C7 1.221 1.900 0.679
C8 0.997 0.543 1.331
C9 0.079 -0.322 0.472
S10 -0.146 -1.921 1.325
C11 -1.421 -1.378 2.468
O12 -0.814 -2.876 0.406
H13 -2.945 1.729 -2.388
H14 -0.912 -1.886 -1.590
H15 0.057 -1.197 -2.892
H16 1.356 -1.435 -0.859
H17 1.768 0.540 -2.461
H18 2.156 2.557 -1.230
H19 0.308 2.499 0.729
H20 1.983 2.453 1.231
H21 0.584 0.671 2.332
H22 1.958 0.035 1.442
H23 -0.902 0.148 0.366
H24 -1.684 -2.244 3.071
H25 -1.049 -0.580 3.105
H26 -2.281 -1.051 1.884

NC[C@H]1NC(=O)[C@H]1C1CCC1

Bonds of each atom but hydrogen, with their lengths:
N1: C2 1.463, H12 1.011, H13 1.012
C2: N1 1.463, C3 1.510, H14 1.096, H15 1.090
C3: C2 1.510, N4 1.462, C7 1.560, H16 1.093
N4: C3 1.462, C5 1.369, H17 1.007
C5: N4 1.369, O6 1.204, C7 1.542
O6: C5 1.204
C7: C3 1.560, C5 1.542, C8 1.506, H18 1.091
C8: C7 1.506, C9 1.547, C11 1.546, H19 1.092
C9: C8 1.547, C10 1.545, H20 1.088, H21 1.092
C10: C9 1.545, C11 1.545, H22 1.087, H23 1.089
C11: C8 1.546, C10 1.545, H24 1.087, H25 1.091

Angles: N1–C2–C3 108°, C2–C3–N4 114°, C2–C3–C7 118°, N4–C3–C7 87°, C3–N4–C5 96°, N4–C5–O6 133°, N4–C5–C7 92°, O6–C5–C7 135°, C3–C7–C5 85°, C3–C7–C8 120°, C5–C7–C8 116°, C7–C8–C9 119°, C7–C8–C11 118°, C9–C8–C11 88°, C8–C9–C10 88°, C9–C10–C11 88°, C8–C11–C10 88°

atom x y z
N1 -0.826 3.190 -1.079
C2 -0.775 1.851 -0.492
C3 0.185 1.011 -1.300
N4 1.568 1.483 -1.251
C5 2.065 0.375 -0.620
O6 3.148 0.101 -0.172
C7 0.695 -0.329 -0.685
C8 0.146 -0.809 0.633
C9 -1.249 -1.476 0.675
C10 -0.689 -2.466 1.721
C11 0.729 -2.115 1.219
H12 -1.343 3.823 -0.484
H13 -1.311 3.166 -1.967
H14 -1.747 1.347 -0.448
H15 -0.402 1.949 0.527
H16 -0.183 0.909 -2.324
H17 1.940 2.412 -1.365
H18 0.694 -1.142 -1.412
H19 0.203 -0.022 1.388
H20 -2.105 -0.863 0.950
H21 -1.460 -1.980 -0.270
H22 -1.009 -3.503 1.663
H23 -0.851 -2.099 2.733
H24 1.536 -2.029 1.942
H25 1.041 -2.785 0.417